Electron affinities of radicals, computed (isolated molecules, 298.15 K, from a machine-learned potential, ±1.7 kJ/mol)

radical: anion, electron affinity (kJ/mol)
- CC([O])P(C)C: CC([O-])P(C)C, 190
- CC(O)[S]: CC(O)[S-], 233